**Computed reaction thermochemistry (isolated molecules, 298.15 K, ±4 kJ/mol)**

reaction: ΔH (kJ/mol)
CS(=O)(=O)COC(=O)NCc1ccccc1 + chlorine, ClCl ⇌ CS(=O)(=O)COC(=O)NCc1cccc(Cl)c1 + hydrogen chloride, Cl: -122